## Computed bond strengths (gas phase, 298.15 K, ±1.6 kJ/mol)

### SCCBr

bond	radicals formed	bond dissociation enthalpy (kJ/mol)
C-S	[SH] + [CH2]CBr	304
C-C	[CH2]S + [CH2]Br	351
C-Br	[CH2]CS + [Br]	294
S-H	[S]CCBr + [H]	365
C-H	S[CH]CBr + [H]	384
C-H	SC[CH]Br + [H]	410

### SCCCCl

bond	radicals formed	bond dissociation enthalpy (kJ/mol)
C-S	[SH] + [CH2]CCCl	316
C-C	[CH2]S + [CH2]CCl	350
C-C	[CH2]CS + [CH2]Cl	370
C-Cl	[CH2]CCS + [Cl]	358
S-H	[S]CCCCl + [H]	364
C-H	S[CH]CCCl + [H]	397
C-H	SC[CH]CCl + [H]	410
C-H	SCC[CH]Cl + [H]	409